Reaction enthalpies from bond strengths (computed, gas phase, 298.15 K, bond dissociation enthalpies in kJ/mol, ±3 kJ/mol):

O=C1NC(c2ccncc2)C1OC(F)(F)F + chloromethane (CCl) → COC(F)(F)F + O=C1NC(c2ccncc2)C1Cl
Broken: O-C in O=C1NC(c2ccncc2)C1OC(F)(F)F 402, C-Cl in chloromethane (CCl) 350
Formed: O-C in COC(F)(F)F 407, C-Cl in O=C1NC(c2ccncc2)C1Cl 345
ΔH = 752 - 752 = 0 kJ/mol